# Computed conformers (isolated molecules, atoms numbered as in the SMILES, hydrogens last, ±0.004 eV)

## O=C(Cc1nc2c3c(nnc2o1)CCC3)c1ccncn1

conformer: shape, energy above the lowest (eV)
1: O1-C2-C3-C4 121°; C2-C3-C4-N5 -27°; O1-C2-C16-C17 -10°, 0.000
2: O1-C2-C3-C4 119°; C2-C3-C4-N5 -22°; O1-C2-C16-C17 -11°, 0.001
3: O1-C2-C3-C4 -115°; C2-C3-C4-N5 15°; O1-C2-C16-C17 11°, 0.003
4: O1-C2-C3-C4 -3°; C2-C3-C4-N5 99°; O1-C2-C16-C17 -1°, 0.015

## COCOC(=O)/C=C/c1ccncc1

1: C1-O2-C3-O4 70°; O2-C3-O4-C5 180°; C3-O4-C5-O6 0°; O4-C5-C7-C8 -178°; C7-C8-C9-C10 -178°, 0.000
2: C1-O2-C3-O4 -71°; O2-C3-O4-C5 177°; C3-O4-C5-O6 0°; O4-C5-C7-C8 178°; C7-C8-C9-C10 -13°, 0.003
3: C1-O2-C3-O4 70°; O2-C3-O4-C5 172°; C3-O4-C5-O6 1°; O4-C5-C7-C8 178°; C7-C8-C9-C10 169°, 0.004
4: C1-O2-C3-O4 -71°; O2-C3-O4-C5 179°; C3-O4-C5-O6 0°; O4-C5-C7-C8 -3°; C7-C8-C9-C10 177°, 0.022
5: C1-O2-C3-O4 -72°; O2-C3-O4-C5 179°; C3-O4-C5-O6 0°; O4-C5-C7-C8 -3°; C7-C8-C9-C10 -174°, 0.023

## COCOC(=O)/C=C\c1ccncc1

1: C1-O2-C3-O4 -69°; O2-C3-O4-C5 -178°; C3-O4-C5-O6 5°; O4-C5-C7-C8 46°; C7-C8-C9-C10 48°, 0.000
2: C1-O2-C3-O4 -75°; O2-C3-O4-C5 101°; C3-O4-C5-O6 0°; O4-C5-C7-C8 168°; C7-C8-C9-C10 36°, 0.012
3: C1-O2-C3-O4 -71°; O2-C3-O4-C5 -179°; C3-O4-C5-O6 0°; O4-C5-C7-C8 176°; C7-C8-C9-C10 39°, 0.034
4: C1-O2-C3-O4 70°; O2-C3-O4-C5 177°; C3-O4-C5-O6 0°; O4-C5-C7-C8 -179°; C7-C8-C9-C10 37°, 0.035
5: C1-O2-C3-O4 68°; O2-C3-O4-C5 89°; C3-O4-C5-O6 5°; O4-C5-C7-C8 -16°; C7-C8-C9-C10 -53°, 0.041

## CC[C@@H]1C=C(N)C1

1: C1-C2-C3-C4 -69°; C4-C5-N6-H15 -21°, 0.000
2: C1-C2-C3-C4 45°; C4-C5-N6-H15 -21°, 0.042

## CN(C)[C@@H]1C[C@@H]2COCO[C@@]23[C@H](NO)CN(CCO)[C@@H]3C1

1: C1-N2-C4-C5 -179°; C11-C12-N13-O14 91°; C12-N13-O14-H38 -139°; C15-N16-C17-C18 -134°; N16-C17-C18-O19 51°; N2 on C4 equatorial; C7 on C6 equatorial; O10 on C11 axial; C12 on C11 equatorial; N16 on C20 equatorial; C5 on C6 axial; C12 on C11 axial; C20 on C11 equatorial; hydrogen bond O19-H···N16 2.22 Å, 0.000
2: C1-N2-C4-C5 -160°; C11-C12-N13-O14 -63°; C12-N13-O14-H38 41°; C15-N16-C17-C18 -75°; N16-C17-C18-O19 -57°; N2 on C4 equatorial; C7 on C6 equatorial; O10 on C11 axial; C12 on C11 equatorial; N16 on C20 equatorial; C5 on C6 axial; C12 on C11 axial; C20 on C11 equatorial; hydrogen bond O14-H···O10 1.95 Å; hydrogen bond O19-H···N16 2.28 Å, 0.034
3: C1-N2-C4-C5 -161°; C11-C12-N13-O14 178°; C12-N13-O14-H38 -127°; C15-N16-C17-C18 -73°; N16-C17-C18-O19 180°; N2 on C4 equatorial; C7 on C6 equatorial; O10 on C11 axial; C12 on C11 equatorial; N16 on C20 equatorial; C5 on C6 axial; C12 on C11 axial; C20 on C11 equatorial, 0.035
4: C1-N2-C4-C5 -57°; C11-C12-N13-O14 67°; C12-N13-O14-H38 125°; C15-N16-C17-C18 -76°; N16-C17-C18-O19 70°; N2 on C4 equatorial; C7 on C6 equatorial; O10 on C11 axial; C12 on C11 equatorial; N16 on C20 equatorial; C5 on C6 axial; C12 on C11 axial; C20 on C11 equatorial, 0.051
5: C1-N2-C4-C5 -64°; C11-C12-N13-O14 86°; C12-N13-O14-H38 -109°; C15-N16-C17-C18 -167°; N16-C17-C18-O19 49°; hydrogen bond O14-H···O8 2.00 Å; hydrogen bond O19-H···N16 2.18 Å, 0.067

## CN(C)[C@@H]1C[C@@H]2COCO[C@]23[C@@H](NO)CN(CCO)[C@H]3C1

1: C1-N2-C4-C5 -169°; C11-C12-N13-O14 -90°; C12-N13-O14-H38 106°; C15-N16-C17-C18 76°; N16-C17-C18-O19 55°; hydrogen bond O14-H···O8 1.99 Å; hydrogen bond O19-H···N16 2.21 Å, 0.000
2: C1-N2-C4-C5 -167°; C11-C12-N13-O14 164°; C12-N13-O14-H38 128°; C15-N16-C17-C18 76°; N16-C17-C18-O19 55°; hydrogen bond O19-H···N16 2.19 Å, 0.082
3: C1-N2-C4-C5 74°; C11-C12-N13-O14 -91°; C12-N13-O14-H38 106°; C15-N16-C17-C18 -154°; N16-C17-C18-O19 46°; hydrogen bond O14-H···O8 1.99 Å; hydrogen bond O19-H···N16 2.10 Å, 0.084
4: C1-N2-C4-C5 -166°; C11-C12-N13-O14 -171°; C12-N13-O14-H38 -125°; C15-N16-C17-C18 -71°; N16-C17-C18-O19 -87°; hydrogen bond N13-H···O8 2.11 Å; hydrogen bond O19-H···N2 2.06 Å, 0.127
5: C1-N2-C4-C5 -47°; C11-C12-N13-O14 -89°; C12-N13-O14-H38 106°; C15-N16-C17-C18 89°; N16-C17-C18-O19 -58°; hydrogen bond O14-H···O8 1.98 Å, 0.139